Proton affinities, computed (gas phase, 298.15 K, ±0.02 eV)

C1NCC2CCOC2N1:

ion formed,atom,proton affinity (eV)
C1NCC2CCOC2[NH2+]1,N,9.881
C1NC2OCCC2C[NH2+]1,N,9.858

C1NCC2CNCSC2S1:

ion formed,atom,proton affinity (eV)
C1NCC2C[NH2+]CSC2S1,N,9.671
C1NCC2CNC[SH+]C2S1,S,8.863

C1NCC2OCCC2N1:

ion formed,atom,proton affinity (eV)
C1NC2CCOC2C[NH2+]1,N,9.907
C1NCC2OCCC2[NH2+]1,N,9.855
C1NCC2[OH+]CCC2N1,O,8.671

C1NCC2SCCC2N1:

ion formed,atom,proton affinity (eV)
C1NC2CCSC2C[NH2+]1,N,9.868
C1NCC2SCCC2[NH2+]1,N,9.807
C1NCC2[SH+]CCC2N1,S,9.043

C1NCC2SCSC2O1:

ion formed,atom,proton affinity (eV)
C1[NH2+]CC2SCSC2O1,N,9.428
C1NCC2[SH+]CSC2O1,S,8.637
C1NCC2SC[SH+]C2O1,S,8.504